Isomers (calculated, isolated molecules, 298.15 K, machine-learned potential, ±0.2 kcal/mol)

**C10H17F**

isomer                         relative enthalpy (kcal/mol)
C=C[C@@H](F)C[C@H](C=C)C(C)C   0.0
C=C[C@@H](F)C[C@@H](C=C)C(C)C  0.8

**C4H8NP**

isomer            relative enthalpy (kcal/mol)
C#C[P@@H]CCN      46.0
CC#C[P@@H]CN      41.8
CP(C)[C@@H]1C=N1  46.7
CP(C)CC#N         0.0
C#CCC[P@@H]N      36.6
[C-]#[N+]CP(C)C   24.4